# Conformers of O=S(=O)(c1ccno1)[C@H]1C[C@@H]2NNC[C@H]12 (computed, isolated molecules, atoms numbered as in the SMILES, hydrogens last, ±0.1 kcal/mol)

conformer: shape | relative energy (kcal/mol)
- 1: O1-S2-C4-C5 128°; O1-S2-C9-C10 -177° | 0.00
- 2: O1-S2-C4-C5 -126°; O1-S2-C9-C10 -158° | 0.70
- 3: O1-S2-C4-C5 -3°; O1-S2-C9-C10 -177° | 1.40
- 4: O1-S2-C4-C5 3°; O1-S2-C9-C10 66° | 2.07
- 5: O1-S2-C4-C5 129°; O1-S2-C9-C10 56° | 2.16